## Computed acidities (gas phase, 298.15 K, machine-learned potential, ±2 kJ/mol)

### CC(C)(C)C(O)CCO

| ion formed | atom | deprotonation enthalpy (kJ/mol) |
| --- | --- | --- |
| CC(C)(C)C([O-])CCO | O | 1491 |
| CC(C)(C)C(O)CC[O-] | O | 1496 |

### CC(C)(C)C(O)COC(F)(F)F

| ion formed | atom | deprotonation enthalpy (kJ/mol) |
| --- | --- | --- |
| CC(C)(C)C([O-])COC(F)(F)F | O | 1514 |

### CC(C)(C)CC(O)C#N

| ion formed | atom | deprotonation enthalpy (kJ/mol) |
| --- | --- | --- |
| CC(C)(C)CC([O-])C#N | O | 1475 |
| CC(C)(C)C[C-](O)C#N | C | 1554 |

### CC(C)(C)CC(O)CC(=O)O

| ion formed | atom | deprotonation enthalpy (kJ/mol) |
| --- | --- | --- |
| CC(C)(C)CC(O)CC(=O)[O-] | O | 1397 |
| CC(C)(C)CC(O)[CH-]C(=O)O | C | 1504 |

### CC(C)(C)CC(O)O

| ion formed | atom | deprotonation enthalpy (kJ/mol) |
| --- | --- | --- |
| CC(C)(C)CC([O-])O | O | 1510 |

### CC(C)CC(O)CO

| ion formed | atom | deprotonation enthalpy (kJ/mol) |
| --- | --- | --- |
| CC(C)CC([O-])CO | O | 1510 |
| CC(C)CC(O)C[O-] | O | 1519 |

### CC(O)C(F)F

| ion formed | atom | deprotonation enthalpy (kJ/mol) |
| --- | --- | --- |
| CC([O-])C(F)F | O | 1532 |